# Tautomers (calculated, isolated molecules, 298.15 K, ±0.02 eV)

{"tautomer_a": "CS(=O)C1COC(O)=C1Cl", "tautomer_b": "CS(=O)C1COC(=O)C1Cl", "delta_h_a_to_b_ev": -0.857, "delta_g_a_to_b_ev": -0.845, "b_at_equilibrium": ">99"}